Bonds broken and formed, calculated (isolated molecules, 298.15 K, bond dissociation enthalpies in kJ/mol, from a machine-learned potential, ±2 kJ/mol):

C=Cc1cccc(CCl)c1 + OO → O + C=C(O)c1cccc(CCl)c1
Broken: H-C in C=Cc1cccc(CCl)c1 432, O-O in OO 210
Formed: H-O in O 496, C-O in C=C(O)c1cccc(CCl)c1 432
ΔH = 642 - 928 = -286 kJ/mol

CC#Cc1cccc(Cc2ccc(Cl)cc2)c1 + CCl → Cc1ccc(Cl)cc1 + CC#Cc1cccc(CCl)c1
Broken: C-C in CC#Cc1cccc(Cc2ccc(Cl)cc2)c1 383, C-Cl in CCl 350
Formed: C-C in Cc1ccc(Cl)cc1 435, C-Cl in CC#Cc1cccc(CCl)c1 300
ΔH = 733 - 735 = -2 kJ/mol

CC(=O)CCc1cccc(C=O)c1 + N → CC(=O)CCN + O=Cc1ccccc1
Broken: C-C in CC(=O)CCc1cccc(C=O)c1 435, N-H in N 449
Formed: C-N in CC(=O)CCN 364, C-H in O=Cc1ccccc1 472
ΔH = 884 - 836 = 48 kJ/mol